Enthalpies of isomers of C14H16N2O7S, calculated (gas phase, 298.15 K, machine-learned potential, ±1.4 kJ/mol)

isomer: relative enthalpy (kJ/mol)
O=C(O[C@@H]1CCC[C@@H]1[N+](=O)[O-])c1cccc(S(=O)(=O)C/C=N\O)c1: 18.0
O=C(O[C@@H]1CCC[C@H]1[N+](=O)[O-])c1cccc(S(=O)(=O)C/C=N/O)c1: 16.1
O=C(O[C@@H]1CCC[C@H]1[N+](=O)[O-])c1cccc(S(=O)(=O)C/C=N\O)c1: 15.2
O=C(O[C@@H]1CCC[C@@H]1[N+](=O)[O-])c1cccc(S(=O)(=O)C/C=N/O)c1: 0.0